Calculated conformers (gas phase, atoms numbered as in the SMILES, hydrogens last, machine-learned potential, ±0.4 kJ/mol)

**CN(CC(F)F)C(=O)Cc1cccs1**

conformer: shape | ΔE (kJ/mol)
- 1: C1-N2-C3-C4 90°; N2-C3-C4-F5 -178°; C1-N2-C7-O8 -170°; N2-C7-C9-C10 -74°; C7-C9-C10-C11 -36° | 0.0
- 2: C1-N2-C3-C4 89°; N2-C3-C4-F5 -179°; C1-N2-C7-O8 -170°; N2-C7-C9-C10 -76°; C7-C9-C10-C11 127° | 0.4
- 3: C1-N2-C3-C4 93°; N2-C3-C4-F5 -178°; C1-N2-C7-O8 -174°; N2-C7-C9-C10 75°; C7-C9-C10-C11 33° | 0.5
- 4: C1-N2-C3-C4 101°; N2-C3-C4-F5 -62°; C1-N2-C7-O8 -180°; N2-C7-C9-C10 67°; C7-C9-C10-C11 -131° | 1.0
- 5: C1-N2-C3-C4 76°; N2-C3-C4-F5 178°; C1-N2-C7-O8 1°; N2-C7-C9-C10 73°; C7-C9-C10-C11 -128° | 1.7

**CN(CC(N)=O)C(=O)CB(O)O**

- 1: C1-N2-C3-C4 -84°; N2-C3-C4-N5 -77°; C3-C4-N5-H18 173°; C1-N2-C7-O8 169°; N2-C7-C9-B10 -160°; hydrogen bond N5-H···O8 2.09 Å; hydrogen bond O12-H···O8 1.81 Å | 0.0
- 2: C1-N2-C3-C4 -85°; N2-C3-C4-N5 -79°; C3-C4-N5-H18 9°; C1-N2-C7-O8 170°; N2-C7-C9-B10 -165°; hydrogen bond N5-H···O8 2.09 Å; hydrogen bond O11-H···O8 1.80 Å | 0.1
- 3: C1-N2-C3-C4 62°; N2-C3-C4-N5 -143°; C3-C4-N5-H18 3°; C1-N2-C7-O8 4°; N2-C7-C9-B10 96°; hydrogen bond O12-H···O6 1.84 Å | 34.8

**CN(CC(N)=O)C(=O)CC(=O)O**

- 1: C1-N2-C3-C4 85°; N2-C3-C4-N5 79°; C3-C4-N5-H18 -173°; C1-N2-C7-O8 -171°; N2-C7-C9-C10 163°; hydrogen bond N5-H···O8 2.15 Å; hydrogen bond O12-H···O8 1.67 Å | 0.0
- 2: C1-N2-C3-C4 -76°; N2-C3-C4-N5 -15°; C3-C4-N5-H18 -174°; C1-N2-C7-O8 175°; N2-C7-C9-C10 74°; hydrogen bond N5-H···O11 2.13 Å | 1.6
- 3: C1-N2-C3-C4 77°; N2-C3-C4-N5 76°; C3-C4-N5-H18 -10°; C1-N2-C7-O8 -164°; N2-C7-C9-C10 -81°; hydrogen bond N5-H···O8 2.08 Å | 4.1
- 4: C1-N2-C3-C4 87°; N2-C3-C4-N5 161°; C3-C4-N5-H18 -175°; C1-N2-C7-O8 -166°; N2-C7-C9-C10 174°; hydrogen bond O12-H···O8 1.66 Å | 4.2
- 5: C1-N2-C3-C4 93°; N2-C3-C4-N5 75°; C3-C4-N5-H18 -173°; C1-N2-C7-O8 -177°; N2-C7-C9-C10 67°; hydrogen bond N5-H···O8 2.07 Å | 4.9

**CN(CC(N)=O)C(=O)CC(C)(C)C**

- 1: C1-N2-C3-C4 -84°; N2-C3-C4-N5 -78°; C3-C4-N5-H19 173°; C1-N2-C7-O8 169°; N2-C7-C9-C10 104°; hydrogen bond N5-H···O8 2.04 Å | 0.0
- 2: C1-N2-C3-C4 86°; N2-C3-C4-N5 76°; C3-C4-N5-H19 -172°; C1-N2-C7-O8 -171°; N2-C7-C9-C10 92°; hydrogen bond N5-H···O8 2.04 Å | 1.3
- 3: C1-N2-C3-C4 -85°; N2-C3-C4-N5 -78°; C3-C4-N5-H19 10°; C1-N2-C7-O8 170°; N2-C7-C9-C10 -172°; hydrogen bond N5-H···O8 2.06 Å | 2.1
- 4: C1-N2-C3-C4 80°; N2-C3-C4-N5 75°; C3-C4-N5-H19 -6°; C1-N2-C7-O8 -167°; N2-C7-C9-C10 176°; hydrogen bond N5-H···O8 2.07 Å | 2.5

**CN(CC(N)=O)C(=O)CC(F)(F)F**

- 1: C1-N2-C3-C4 82°; N2-C3-C4-N5 77°; C3-C4-N5-H19 -9°; C1-N2-C7-O8 -168°; N2-C7-C9-C10 -94°; hydrogen bond N5-H···O8 2.08 Å | 0.0
- 2: C1-N2-C3-C4 86°; N2-C3-C4-N5 79°; C3-C4-N5-H19 -8°; C1-N2-C7-O8 -170°; N2-C7-C9-C10 79°; hydrogen bond N5-H···O8 2.08 Å | 0.7
- 3: C1-N2-C3-C4 83°; N2-C3-C4-N5 78°; C3-C4-N5-H19 -173°; C1-N2-C7-O8 -169°; N2-C7-C9-C10 172°; hydrogen bond N5-H···O8 2.09 Å | 3.7
- 4: C1-N2-C3-C4 80°; N2-C3-C4-N5 78°; C3-C4-N5-H19 -7°; C1-N2-C7-O8 -167°; N2-C7-C9-C10 179°; hydrogen bond N5-H···O8 2.10 Å | 4.0

**CN(CC(N)=O)C(=O)CC=O**

- 1: C1-N2-C3-C4 84°; N2-C3-C4-N5 75°; C3-C4-N5-H17 -6°; C1-N2-C7-O8 -168°; N2-C7-C9-C10 -88°; hydrogen bond N5-H···O8 2.08 Å | 0.0
- 2: C1-N2-C3-C4 -78°; N2-C3-C4-N5 -76°; C3-C4-N5-H17 170°; C1-N2-C7-O8 164°; N2-C7-C9-C10 81°; hydrogen bond N5-H···O8 2.08 Å | 1.3
- 3: C1-N2-C3-C4 84°; N2-C3-C4-N5 78°; C3-C4-N5-H17 -8°; C1-N2-C7-O8 -169°; N2-C7-C9-C10 169°; hydrogen bond N5-H···O8 2.10 Å | 2.4
- 4: C1-N2-C3-C4 85°; N2-C3-C4-N5 78°; C3-C4-N5-H17 -8°; C1-N2-C7-O8 -170°; N2-C7-C9-C10 170°; hydrogen bond N5-H···O8 2.09 Å | 2.6